Heats of reaction (computed, gas phase, 298.15 K, ±0.6 kcal/mol)

{"reaction": "NCC=CC(Br)CCO = NCC=CC=CCO + hydrogen bromide, Br", "type": "reverse of the addition of hydrogen bromide to the C=C bond", "heat_of_reaction_kcal_per_mol": 13.5, "gibbs_energy_of_reaction_kcal_per_mol": 2.7}
{"reaction": "NCC1C=CC(CO)CC1 = NCC=CC=CCO + ethylene, C=C", "type": "reverse of the Diels-Alder reaction with ethylene", "heat_of_reaction_kcal_per_mol": 39.2, "gibbs_energy_of_reaction_kcal_per_mol": 24.2}
{"reaction": "NCC=CC=CC(O)Cl + hydrogen chloride, Cl = NCC=CC=CCO + chlorine, ClCl", "type": "reverse of the chlorination of a saturated carbon", "heat_of_reaction_kcal_per_mol": 33.2, "gibbs_energy_of_reaction_kcal_per_mol": 32.4}
{"reaction": "CC=CC=CCN + methanol, CO = NCC=CC=CCO + methane, C", "type": "reverse of the exchange of groups with methane", "heat_of_reaction_kcal_per_mol": -4.9, "gibbs_energy_of_reaction_kcal_per_mol": -2.9}